**Electron affinities of radicals, calculated (gas phase, 298.15 K, machine-learned potential, ±2 kJ/mol)**

radical	anion	electron affinity (kJ/mol)
C=CC1C(C[NH])OCOC1(C(=O)O)C(=O)c1nnon1	C=CC1C(C[NH-])OCOC1(C(=O)O)C(=O)c1nnon1	174
C=CC1C(CN)OCOC1(C([O])=O)C(=O)c1nnon1	C=CC1C(CN)OCOC1(C(=O)[O-])C(=O)c1nnon1	441
C=CC1C[C](C(=O)O)N1	C=CC1C[C-](C(=O)O)N1	99
C=CC1C[C](C(N)=O)N1	C=CC1C[C-](C(N)=O)N1	91
C=CC1CC(C([NH])=O)N1	C=CC1CC(C([NH-])=O)N1	309
C=CC1CC(C(N)=O)[N]1	C=CC1CC(C(N)=O)[N-]1	147
C=CC1CC([O])CCC(F)C1	C=CC1CC([O-])CCC(F)C1	223
C=CC1CC(OC)C[N]1	C=CC1CC(OC)C[N-]1	97